# Computed tautomers (gas phase, 298.15 K, machine-learned potential, ±1.7 kJ/mol)

| tautomer A | tautomer B | ΔH (A to B) (kJ/mol) | ΔG (A to B) (kJ/mol) |
| --- | --- | --- | --- |
| CC(C)(C)CC(=O)CO | CC(C)(C)CC(O)C=O | 20.4 | 20.6 |
| CC(C)(C)CC(=O)CO | CC(C)(C)CC(O)=CO | 42.4 | 41.4 |
| CC(C)(C)CC(=O)CO | CC(C)(C)C=C(O)CO | 53.9 | 53.3 |